Calculated positions (nm), relaxed molecules. Atoms in the order of the SMILES, hydrogens last

CS[C@@](O)(C#N)CC1CC1:

Angles: C1–S2–C3 99°, S2–C3–O4 112°, S2–C3–C5 108°, S2–C3–C7 108°, O4–C3–C5 106°, O4–C3–C7 112°, C5–C3–C7 110°, C3–C5–N6 178°, C3–C7–C8 113°, C7–C8–C9 120°, C7–C8–C10 118°, C9–C8–C10 60°, C8–C9–C10 60°, C8–C10–C9 60°

atom  x (nm)   y (nm)   z (nm)
C1    -0.1301  -0.0811  -0.2981
S2    0.0030   -0.0038  -0.2045
C3    -0.0249  -0.0844  -0.0428
O4    -0.1521  -0.0560  0.0097
C5    -0.0204  -0.2302  -0.0624
N6    -0.0139  -0.3443  -0.0798
C7    0.0880   -0.0418  0.0522
C8    0.0872   0.1058   0.0817
C9    -0.0020  0.1598   0.1911
C10   0.1468   0.1530   0.2110
H11   -0.1333  -0.0306  -0.3943
H12   -0.2247  -0.0671  -0.2465
H13   -0.1101  -0.1870  -0.3130
H14   -0.1509  0.0373   0.0337
H15   0.0743   -0.0978  0.1450
H16   0.1833   -0.0720  0.0088
H17   0.1023   0.1705   -0.0035
H18   -0.0466  0.2571   0.1771
H19   -0.0624  0.0891   0.2460
H20   0.2020   0.2456   0.2102
H21   0.1845   0.0778   0.2786

C=C(C)/C=C/C(=O)C[Si](C)(C)C:

Angles: C1–C2–C3 122°, C1–C2–C4 119°, C3–C2–C4 119°, C2–C4–C5 125°, C4–C5–C6 121°, C5–C6–O7 122°, C5–C6–C8 116°, O7–C6–C8 122°, C6–C8–Si9 111°, C8–Si9–C10 108°, C8–Si9–C11 109°, C8–Si9–C12 109°, C10–Si9–C11 111°, C10–Si9–C12 110°, C11–Si9–C12 110°

C4=C5 E: C2 and C6 on opposite sides

atom  x (nm)   y (nm)   z (nm)
C1    -0.0919  0.4391   0.1449
C2    -0.1223  0.3154   0.1027
C3    -0.2456  0.2870   0.0222
C4    -0.0328  0.2053   0.1355
C5    -0.0516  0.0771   0.1002
C6    0.0465   -0.0278  0.1388
O7    0.1487   -0.0006  0.1994
C8    0.0159   -0.1674  0.0944
Si9   0.0871   -0.2026  -0.0777
C10   0.0405   -0.3775  -0.1232
C11   0.2722   -0.1830  -0.0704
C12   0.0139   -0.0828  -0.2010
H13   -0.1556  0.5235   0.1223
H14   -0.0023  0.4576   0.2027
H15   -0.3014  0.3784   0.0037
H16   -0.2198  0.2422   -0.0738
H17   -0.3107  0.2167   0.0744
H18   0.0563   0.2285   0.1928
H19   -0.1384  0.0464   0.0434
H20   -0.0918  -0.1849  0.0914
H21   0.0622   -0.2377  0.1638
H22   0.0790   -0.4486  -0.0500
H23   -0.0679  -0.3896  -0.1281
H24   0.0814   -0.4045  -0.2207
H25   0.3167   -0.1979  -0.1689
H26   0.2992   -0.0834  -0.0351
H27   0.3165   -0.2554  -0.0020
H28   0.0396   0.0202   -0.1762
H29   0.0515   -0.1033  -0.3013
H30   -0.0949  -0.0905  -0.2042